Relaxed molecules: computed positions (Å); atoms in the order of the SMILES, hydrogens last

# CN(C)/C=C\OC(F)(F)F

atom x y z
C1 1.830 0.760 1.587
N2 1.193 -0.034 0.552
C3 1.233 0.592 -0.758
C4 0.060 -0.707 0.949
C5 -1.001 -1.154 0.268
O6 -1.143 -1.009 -1.120
C7 -2.265 -0.386 -1.512
F8 -3.370 -0.994 -1.073
F9 -2.288 -0.382 -2.834
F10 -2.324 0.879 -1.089
H11 1.319 1.716 1.751
H12 1.839 0.205 2.522
H13 2.858 0.963 1.298
H14 0.521 1.420 -0.841
H15 1.013 -0.136 -1.531
H16 2.238 0.979 -0.916
H17 0.052 -0.966 2.000
H18 -1.763 -1.747 0.745

# CC#C[C@@H](Br)CCC(C)(C)C

atom x y z
C1 3.509 2.712 -1.027
C2 2.966 1.361 -0.949
C3 2.525 0.240 -0.889
C4 1.960 -1.093 -0.798
Br5 3.344 -2.338 -0.148
C6 0.745 -1.180 0.116
C7 -0.405 -0.335 -0.418
C8 -1.677 -0.329 0.443
C9 -2.247 -1.739 0.588
C10 -2.708 0.551 -0.260
C11 -1.389 0.251 1.826
H12 3.933 2.900 -2.012
H13 4.293 2.852 -0.286
H14 2.731 3.450 -0.844
H15 1.723 -1.473 -1.790
H16 0.455 -2.228 0.189
H17 1.046 -0.850 1.111
H18 -0.669 -0.690 -1.420
H19 -0.062 0.696 -0.533
H20 -1.576 -2.391 1.145
H21 -2.425 -2.189 -0.390
H22 -3.197 -1.709 1.122
H23 -2.948 0.156 -1.248
H24 -3.634 0.600 0.318
H25 -2.333 1.568 -0.383
H26 -2.311 0.337 2.402
H27 -0.704 -0.379 2.393
H28 -0.947 1.247 1.746

# CCCCc1ccc(C)cc1

atom x y z
C1 -2.607 -1.195 2.513
C2 -1.417 -1.337 1.575
C3 -1.847 -1.507 0.125
C4 -0.675 -1.678 -0.844
C5 0.246 -0.488 -0.874
C6 -0.183 0.729 -1.408
C7 0.648 1.839 -1.416
C8 1.942 1.775 -0.893
C9 2.844 2.975 -0.934
C10 2.369 0.563 -0.359
C11 1.533 -0.551 -0.350
H12 -3.208 -0.326 2.245
H13 -3.252 -2.073 2.459
H14 -2.289 -1.077 3.548
H15 -0.810 -2.196 1.874
H16 -0.772 -0.460 1.661
H17 -2.503 -2.377 0.043
H18 -2.442 -0.640 -0.176
H19 -1.068 -1.857 -1.847
H20 -0.105 -2.566 -0.564
H21 -1.181 0.807 -1.823
H22 0.291 2.773 -1.835
H23 2.314 3.875 -0.621
H24 3.214 3.148 -1.945
H25 3.704 2.843 -0.281
H26 3.366 0.487 0.056
H27 1.888 -1.483 0.073

# C#CC[C@@H]1COC(=O)[C@H]1OC(C)=O

atom x y z
C1 -1.434 -2.526 1.883
C2 -0.752 -1.541 2.007
C3 0.061 -0.331 2.118
C4 -0.321 0.736 1.094
C5 -1.769 1.209 1.171
O6 -2.065 1.764 -0.125
C7 -1.184 1.294 -1.040
O8 -1.161 1.646 -2.179
C9 -0.260 0.299 -0.353
O10 1.048 0.372 -0.881
C11 1.317 -0.479 -1.910
C12 2.663 -0.180 -2.491
O13 0.560 -1.335 -2.273
H14 -2.024 -3.402 1.780
H15 -0.031 0.078 3.125
H16 1.112 -0.591 1.979
H17 0.344 1.594 1.215
H18 -2.449 0.379 1.362
H19 -1.931 1.993 1.906
H20 -0.669 -0.705 -0.488
H21 2.605 0.769 -3.021
H22 3.403 -0.079 -1.702
H23 2.941 -0.968 -3.181